## Computed geometry (gas phase, Å, at the energy minimum)

34
C10H10BN5O6S2
C 2.998 -2.473 0.798
H -1.593 2.646 -3.013
O -0.941 2.998 -3.635
S -4.184 1.349 1.769
C 3.420 -3.174 -0.300
N -0.290 -1.100 1.044
N -3.173 -0.688 0.679
O -1.734 1.856 -1.262
O 1.572 -2.306 2.652
C -0.803 -0.001 0.628
H 4.030 -1.212 2.302
O 1.063 -1.165 0.693
C -4.326 -0.207 1.079
B 0.244 3.167 -3.022
H -5.518 -1.925 0.465
H 0.936 0.890 0.090
C -5.605 -0.936 0.935
C 0.427 2.866 -1.461
C -2.223 0.245 0.952
S 5.094 -2.965 -0.474
H 0.650 -2.255 2.922
O -6.654 -0.471 1.307
H 1.449 2.587 -1.200
N -0.063 0.986 0.004
C 1.588 -2.370 1.267
H 0.969 -3.191 0.898
O 1.275 3.640 -3.775
H 0.224 3.808 -0.939
H 2.833 -3.777 -0.973
C 4.098 -1.817 1.410
N -2.566 1.376 1.535
C -0.566 1.877 -0.920
N 5.272 -1.989 0.838
H 2.096 3.732 -3.293
SMILES: O=Cc1nc(/C(=N/O[C@H](O)c2cnsc2)NC(=O)CB(O)O)ns1

24
C8H12Cl2O2
H 1.196 -1.605 1.055
C 0.774 -0.771 -1.723
H 1.809 -0.681 -1.403
H -1.260 1.057 1.818
O 0.946 0.755 0.481
H 2.072 2.304 1.096
C -1.310 0.228 1.118
H -1.685 -1.765 1.931
C -0.329 0.373 -0.022
C -0.122 -1.050 -0.533
C 1.029 2.120 0.856
Cl -1.693 -1.672 -1.171
O -0.621 1.126 -1.162
H -2.325 0.155 0.739
H 0.420 2.336 1.735
H -0.342 -0.943 2.708
H 0.690 -1.502 -2.519
H 1.065 1.331 -2.332
C -0.830 -1.117 1.752
H 0.008 -2.863 0.667
C 0.255 0.627 -2.173
Cl -0.635 0.580 -3.711
C 0.167 -1.792 0.755
H 0.719 2.771 0.039
SMILES: CO[C@]12CCC[C@]1(Cl)C[C@@H](Cl)O2